Geometry and vibrations (calculated, isolated molecules, Å, at the energy minimum)

CC(C)C/C(O)=N\O, C5H11NO2

19
CC(C)C/C(O)=N\O C5H11NO2
C -2.16 -0.44 0.65
C -0.93 0.26 0.07
C -0.76 -0.08 -1.41
C 0.31 -0.15 0.88
C 1.53 0.61 0.46
O 1.55 1.89 0.89
N 2.52 0.21 -0.24
O 2.37 -1.14 -0.63
H -3.05 -0.16 0.10
H -2.30 -0.17 1.70
H -2.05 -1.52 0.58
H -1.06 1.34 0.17
H -0.65 -1.15 -1.54
H -1.63 0.25 -1.97
H 0.12 0.40 -1.83
H 0.14 0.06 1.93
H 0.50 -1.21 0.76
H 2.36 2.29 0.55
H 3.19 -1.29 -1.10

Vibrational wavenumbers, cm⁻¹: 46, 73, 162, 229, 253, 270, 278, 343, 350, 383, 411, 467, 517, 608, 644, 842, 867, 911, 937, 975, 982, 1003, 1119, 1155, 1203, 1232, 1260, 1309, 1373, 1378, 1401, 1409, 1426, 1435, 1482, 1493, 1501, 1511, 1515, 1745, 3028, 3032, 3040, 3057, 3101, 3109, 3112, 3116, 3125, 3776, 3855
Zero-point energy: 4.454 eV
Entropy at 298.15 K (vibrations below 60 cm^-1 counted as 60): 395.2 J/(mol K)
Rotational constants (GHz): 2.906, 1.376, 1.131

NN(CCC[C@@H]1COCC[C@@H]2CCCC[C@@H]21)C(=O)c1nnon1, C15H25N5O3

48
NN(CCC[C@@H]1COCC[C@@H]2CCCC[C@@H]21)C(=O)c1nnon1 C15H25N5O3
N 3.72 -2.66 1.53
N 2.84 -1.89 2.33
C 3.06 -0.45 2.23
C 2.64 0.11 0.88
C 1.14 0.00 0.64
C 0.69 0.63 -0.69
C 0.68 2.15 -0.59
O 0.79 2.74 -1.88
C -0.42 3.13 -2.48
C -1.56 2.13 -2.33
C -1.15 0.66 -2.49
C -2.33 -0.17 -3.01
C -3.46 -0.25 -1.98
C -2.94 -0.83 -0.67
C -1.73 -0.06 -0.14
C -0.62 0.02 -1.20
C 1.72 -2.51 2.75
O 1.48 -3.69 2.55
C 0.72 -1.71 3.51
N -0.63 -1.77 3.21
N -1.23 -1.07 4.06
O -0.28 -0.54 4.94
N 0.94 -0.97 4.55
H 3.16 -3.39 1.11
H 4.36 -3.14 2.16
H 2.52 0.03 3.04
H 4.12 -0.29 2.40
H 2.96 1.15 0.85
H 3.18 -0.41 0.09
H 0.85 -1.05 0.63
H 0.60 0.47 1.47
H 1.46 0.40 -1.44
H 1.54 2.49 -0.02
H -0.22 2.51 -0.07
H -0.74 4.10 -2.10
H -0.18 3.25 -3.54
H -2.31 2.39 -3.08
H -2.06 2.28 -1.36
H -0.35 0.62 -3.24
H -1.99 -1.18 -3.24
H -2.70 0.26 -3.94
H -4.27 -0.86 -2.36
H -3.87 0.75 -1.80
H -2.64 -1.87 -0.83
H -3.73 -0.85 0.08
H -1.36 -0.57 0.75
H -2.04 0.94 0.18
H -0.38 -1.02 -1.45

Vibrational wavenumbers, cm⁻¹: 14, 21, 38, 51, 58, 71, 102, 108, 112, 132, 141, 173, 191, 205, 219, 254, 267, 291, 300, 315, 325, 346, 368, 383, 404, 423, 447, 471, 487, 512, 548, 577, 629, 630, 655, 662, 674, 716, 777, 781, 791, 813, 842, 865, 869, 885, 911, 922, 940, 948, 954, 968, 975, 1000, 1005, 1034, 1043, 1044, 1051, 1064, 1081, 1083, 1086, 1104, 1112, 1122, 1146, 1158, 1167, 1190, 1203, 1221, 1248, 1254, 1267, 1276, 1284, 1287, 1295, 1308, 1319, 1326, 1336, 1343, 1347, 1350, 1357, 1362, 1370, 1383, 1388, 1390, 1400, 1402, 1412, 1417, 1420, 1428, 1443, 1484, 1485, 1492, 1492, 1498, 1500, 1503, 1510, 1511, 1515, 1523, 1585, 1696, 1719, 2978, 2992, 2998, 3009, 3012, 3017, 3019, 3026, 3028, 3029, 3035, 3045, 3047, 3065, 3074, 3075, 3076, 3080, 3082, 3090, 3097, 3099, 3145, 3455, 3526
Zero-point energy: 11.252 eV
Entropy at 298.15 K (vibrations below 60 cm^-1 counted as 60): 641.2 J/(mol K)
Rotational constants (GHz): 0.384, 0.153, 0.136

O=[N+]([O-])c1cc(NO)ccc1NO, C6H7N3O4

20
O=[N+]([O-])c1cc(NO)ccc1NO C6H7N3O4
O -1.68 1.65 2.28
N -1.30 0.50 2.06
O -1.56 -0.44 2.79
C -0.53 0.25 0.85
C -0.23 -1.09 0.58
C 0.48 -1.42 -0.55
N 0.74 -2.76 -0.92
O 0.71 -3.62 0.20
C 0.88 -0.40 -1.42
C 0.59 0.92 -1.15
C -0.13 1.29 -0.00
N -0.32 2.64 0.29
O -0.31 3.45 -0.88
H -0.55 -1.84 1.28
H 1.67 -2.84 -1.30
H 0.03 -4.26 -0.02
H 1.42 -0.65 -2.33
H 0.90 1.69 -1.83
H -1.17 2.82 0.80
H 0.38 4.09 -0.70

Vibrational wavenumbers, cm⁻¹: 37, 62, 109, 150, 162, 193, 238, 283, 328, 346, 373, 394, 409, 441, 456, 529, 569, 633, 679, 707, 711, 781, 792, 835, 872, 886, 914, 974, 989, 1042, 1058, 1098, 1169, 1232, 1273, 1314, 1343, 1365, 1390, 1401, 1433, 1455, 1505, 1539, 1588, 1633, 1686, 3179, 3240, 3261, 3516, 3570, 3818, 3824
Zero-point energy: 3.954 eV
Entropy at 298.15 K (vibrations below 60 cm^-1 counted as 60): 448.1 J/(mol K)
Rotational constants (GHz): 1.154, 0.607, 0.400

C1CCC(C[C@@H]2CN[C@@H]3CCCC[C@@H]23)CC1, C15H27N

43
C1CCC(C[C@@H]2CN[C@@H]3CCCC[C@@H]23)CC1 C15H27N
C -1.43 -4.36 -1.64
C -1.74 -3.72 -0.29
C -0.79 -2.55 -0.01
C -0.83 -1.51 -1.13
C 0.15 -0.36 -0.88
C -0.14 0.48 0.36
C -1.50 1.22 0.32
N -1.30 2.58 0.87
C 0.04 2.55 1.47
C 0.72 3.89 1.65
C 2.11 3.64 2.25
C 2.94 2.66 1.42
C 2.21 1.33 1.20
C 0.85 1.62 0.58
C -0.54 -2.17 -2.47
C -1.48 -3.33 -2.76
H -2.13 -5.18 -1.84
H -0.43 -4.81 -1.60
H -1.67 -4.45 0.51
H -2.77 -3.35 -0.30
H -1.04 -2.10 0.95
H 0.23 -2.93 0.08
H -1.85 -1.10 -1.17
H 1.16 -0.77 -0.81
H 0.14 0.30 -1.75
H -0.11 -0.16 1.24
H -1.88 1.29 -0.70
H -2.25 0.69 0.91
H -1.28 3.24 0.11
H -0.06 2.08 2.46
H 0.13 4.54 2.30
H 0.81 4.38 0.68
H 2.65 4.59 2.34
H 1.99 3.25 3.26
H 3.16 3.10 0.45
H 3.90 2.48 1.91
H 2.07 0.81 2.15
H 2.80 0.67 0.56
H 1.00 2.14 -0.37
H 0.49 -2.54 -2.46
H -0.60 -1.43 -3.27
H -1.23 -3.79 -3.71
H -2.50 -2.95 -2.85

Vibrational wavenumbers, cm⁻¹: 22, 46, 54, 91, 134, 140, 183, 197, 230, 286, 293, 328, 335, 377, 414, 422, 442, 444, 474, 478, 531, 566, 601, 663, 784, 795, 802, 819, 836, 854, 858, 864, 899, 908, 911, 924, 940, 952, 966, 988, 1000, 1032, 1056, 1064, 1073, 1078, 1084, 1094, 1110, 1122, 1129, 1135, 1142, 1150, 1174, 1185, 1198, 1230, 1232, 1240, 1256, 1281, 1289, 1294, 1297, 1303, 1317, 1321, 1338, 1340, 1345, 1350, 1365, 1372, 1375, 1376, 1383, 1383, 1387, 1390, 1397, 1405, 1406, 1423, 1466, 1481, 1486, 1489, 1491, 1492, 1492, 1495, 1496, 1506, 1509, 1515, 2960, 2975, 2986, 2993, 3001, 3008, 3011, 3013, 3014, 3017, 3020, 3021, 3021, 3026, 3036, 3040, 3061, 3068, 3071, 3072, 3073, 3078, 3078, 3080, 3080, 3084, 3501
Zero-point energy: 10.978 eV
Entropy at 298.15 K (vibrations below 60 cm^-1 counted as 60): 509.2 J/(mol K)
Rotational constants (GHz): 1.331, 0.218, 0.207